## Proton affinities of CCOc1cnccn1, computed (gas phase, 298.15 K, ±0.5 kcal/mol)

| ion formed | atom | proton affinity (kcal/mol) |
| --- | --- | --- |
| CCOc1c[nH+]ccn1 | N | 216.2 |
| CCOc1cncc[nH+]1 | N | 213.8 |
| CC[OH+]c1cnccn1 | O | 182.7 |